Tautomeric equilibria, computed (isolated molecules, 298.15 K, from a machine-learned potential, ±0.03 eV)

| tautomer A | tautomer B | ΔH (A to B) (eV) | ΔG (A to B) (eV) |
| --- | --- | --- | --- |
| C=C(O)Oc1cccc(OCN(C)C)c1 | CC(=O)Oc1cccc(OCN(C)C)c1 | -1.098 | -1.117 |
| C=C(O)Oc1cccc(OCO)c1 | CC(=O)Oc1cccc(OCO)c1 | -1.066 | -1.089 |
| C=C(O)Oc1cccc(OCS(C)(=O)=O)c1 | CC(=O)Oc1cccc(OCS(C)(=O)=O)c1 | -1.113 | -1.136 |
| C=C(O)Oc1cccc(OCS)c1 | CC(=O)Oc1cccc(OCS)c1 | -1.100 | -1.123 |